Reaction enthalpies from bond strengths, calculated (gas phase, 298.15 K, bond dissociation enthalpies in kJ/mol, machine-learned potential, ±2 kJ/mol)

CC(=O)Oc1cncc(F)c1 + [H][H] -> CC=O + Oc1cncc(F)c1: ΔH 10 kJ/mol
  broken: C-O in CC(=O)Oc1cncc(F)c1 319, H-H in [H][H] 435
  formed: C-H in CC=O 373, O-H in Oc1cncc(F)c1 371

CC(=O)Oc1cncc(N)c1 + CCl -> CN + CC(=O)Oc1cncc(Cl)c1: ΔH 33 kJ/mol
  broken: N-C in CC(=O)Oc1cncc(N)c1 438, C-Cl in CCl 350
  formed: N-C in CN 352, C-Cl in CC(=O)Oc1cncc(Cl)c1 403

CC(=O)Oc1cncc(S)c1 + S -> Sc1cncc(S)c1 + CC(=O)O: ΔH -29 kJ/mol
  broken: C-O in CC(=O)Oc1cncc(S)c1 415, S-H in S 380
  formed: C-S in Sc1cncc(S)c1 367, O-H in CC(=O)O 457